Vibrations (calculated, gas phase, harmonic):

CC(C)[C@@H](CO)CCC(=O)O, C8H16O3

Harmonic vibrations (cm^-1): 45, 72, 87, 104, 140, 189, 202, 240, 268, 287, 334, 349, 367, 435, 458, 474, 501, 526, 556, 628, 665, 785, 823, 873, 930, 944, 963, 973, 979, 1031, 1079, 1112, 1136, 1142, 1165, 1191, 1201, 1230, 1259, 1265, 1313, 1329, 1346, 1359, 1366, 1395, 1404, 1413, 1422, 1432, 1456, 1466, 1493, 1501, 1506, 1514, 1523, 1530, 1799, 2989, 3006, 3019, 3026, 3031, 3049, 3055, 3062, 3092, 3097, 3103, 3105, 3115, 3127, 3753, 3767
Zero-point energy: 628 kJ/mol
Entropy at 298.15 K (vibrations below 60 cm^-1 counted as 60): 460.0 J/(mol K)
Rotational constants (GHz): 1.429, 0.715, 0.548

O=C1O[C@@H](C2CC2)C[C@H]1S, C7H10O2S

Harmonic vibrations (cm^-1): 63, 68, 99, 178, 181, 240, 266, 328, 391, 418, 482, 573, 647, 711, 780, 788, 839, 854, 896, 922, 944, 971, 978, 1032, 1055, 1069, 1081, 1123, 1133, 1173, 1202, 1204, 1222, 1231, 1246, 1313, 1321, 1352, 1364, 1461, 1477, 1499, 1523, 1843, 2692, 3027, 3049, 3065, 3138, 3148, 3155, 3172, 3236, 3250
Zero-point energy: 422 kJ/mol
Entropy at 298.15 K (vibrations below 60 cm^-1 counted as 60): 413.1 J/(mol K)
Rotational constants (GHz): 2.584, 0.639, 0.536

CCOCC(C)(C)[C@@H]1c2nnsc2[C@@](Cl)(C(=O)NC#N)S[C@@H]1N, C13H18ClN5O2S2

Harmonic vibrations (cm^-1): 15, 26, 36, 38, 62, 76, 89, 104, 126, 132, 143, 163, 170, 190, 200, 209, 223, 236, 238, 254, 290, 295, 309, 319, 324, 329, 348, 363, 378, 400, 404, 420, 435, 438, 440, 489, 496, 546, 559, 584, 641, 653, 672, 703, 764, 780, 800, 808, 809, 852, 864, 874, 898, 924, 943, 962, 976, 988, 1005, 1039, 1055, 1065, 1084, 1109, 1146, 1164, 1169, 1199, 1200, 1214, 1234, 1243, 1269, 1290, 1292, 1315, 1325, 1333, 1341, 1382, 1395, 1397, 1406, 1411, 1421, 1434, 1495, 1498, 1504, 1505, 1511, 1517, 1519, 1520, 1524, 1535, 1666, 1805, 2315, 2984, 3011, 3034, 3038, 3041, 3042, 3091, 3098, 3100, 3110, 3116, 3119, 3121, 3128, 3148, 3513, 3598, 3600
Zero-point energy: 829 kJ/mol
Entropy at 298.15 K (vibrations below 60 cm^-1 counted as 60): 686.0 J/(mol K)
Rotational constants (GHz): 0.336, 0.146, 0.137

CCOCC(C)(C)[C@@H]1c2nnsc2[C@](Cl)(C(=O)NC#N)S[C@@H]1N, C13H18ClN5O2S2

Harmonic vibrations (cm^-1): 18, 28, 44, 54, 59, 64, 86, 107, 119, 128, 135, 160, 172, 179, 184, 206, 225, 243, 250, 271, 277, 282, 309, 320, 332, 335, 349, 360, 363, 394, 405, 445, 453, 469, 498, 520, 549, 565, 589, 637, 659, 698, 735, 765, 788, 795, 825, 831, 834, 875, 891, 912, 927, 947, 954, 964, 976, 987, 1008, 1054, 1061, 1068, 1088, 1123, 1151, 1167, 1176, 1188, 1204, 1208, 1236, 1246, 1263, 1288, 1305, 1308, 1313, 1333, 1349, 1359, 1385, 1390, 1404, 1413, 1426, 1454, 1491, 1493, 1506, 1509, 1512, 1523, 1525, 1532, 1541, 1609, 1640, 1807, 2308, 2976, 2990, 3025, 3031, 3037, 3046, 3050, 3052, 3070, 3090, 3102, 3113, 3122, 3132, 3134, 3148, 3496, 3590
Zero-point energy: 830 kJ/mol
Entropy at 298.15 K (vibrations below 60 cm^-1 counted as 60): 684.6 J/(mol K)
Rotational constants (GHz): 0.332, 0.150, 0.139

CCOCC(C)(C)[C@@H]1c2nnsc2[C@](Cl)(C(=O)NC#N)S[C@H]1N, C13H18ClN5O2S2

Harmonic vibrations (cm^-1): 14, 43, 47, 64, 75, 90, 96, 105, 113, 127, 144, 165, 173, 182, 202, 224, 226, 236, 241, 270, 275, 286, 294, 312, 322, 345, 361, 376, 396, 404, 415, 450, 452, 486, 498, 516, 529, 569, 580, 619, 633, 671, 701, 750, 776, 786, 809, 812, 826, 862, 871, 878, 891, 920, 940, 961, 972, 990, 1016, 1029, 1042, 1061, 1085, 1109, 1129, 1131, 1164, 1197, 1203, 1212, 1234, 1245, 1261, 1277, 1291, 1302, 1323, 1345, 1357, 1384, 1395, 1399, 1410, 1416, 1427, 1439, 1487, 1493, 1499, 1500, 1505, 1508, 1523, 1526, 1546, 1587, 1670, 1808, 2306, 3027, 3033, 3036, 3037, 3040, 3045, 3089, 3099, 3100, 3108, 3112, 3115, 3125, 3134, 3145, 3188, 3503, 3586
Zero-point energy: 830 kJ/mol
Entropy at 298.15 K (vibrations below 60 cm^-1 counted as 60): 676.2 J/(mol K)
Rotational constants (GHz): 0.254, 0.232, 0.179

CC(=O)Cc1ccc(N)s1, C7H9NOS

Harmonic vibrations (cm^-1): 32, 50, 71, 114, 156, 185, 251, 323, 369, 384, 452, 506, 540, 560, 597, 687, 698, 704, 753, 787, 801, 865, 878, 1012, 1022, 1054, 1103, 1153, 1204, 1253, 1271, 1302, 1312, 1396, 1402, 1460, 1470, 1483, 1558, 1610, 1659, 1773, 3041, 3045, 3108, 3115, 3166, 3200, 3216, 3546, 3645
Zero-point energy: 391 kJ/mol
Entropy at 298.15 K (vibrations below 60 cm^-1 counted as 60): 430.4 J/(mol K)
Rotational constants (GHz): 2.577, 0.671, 0.620